Bond dissociation enthalpies of CSc1cccc(C(=O)CC(C)=O)c1 (calculated, isolated molecules, 298.15 K, from a machine-learned potential, ±0.6 kcal/mol)

bond  radicals formed                     bond dissociation enthalpy (kcal/mol)
C-H   CSc1cc[c]c(C(=O)CC(C)=O)c1 + [H]    113.9
C-H   CSc1[c]ccc(C(=O)CC(C)=O)c1 + [H]    113.4
C-H   CSc1c[c]cc(C(=O)CC(C)=O)c1 + [H]    112.7
C-H   CSc1[c]c(C(=O)CC(C)=O)ccc1 + [H]    111.9
C-C   CSc1c[c]ccc1 + CC(=O)C[C]=O         99.7
C-H   [CH2]C(=O)CC(=O)c1cccc(SC)c1 + [H]  95.9
C-H   [CH2]Sc1cccc(C(=O)CC(C)=O)c1 + [H]  95.2
C-H   CSc1cccc(C(=O)[CH]C(C)=O)c1 + [H]   92.7
C-S   C[S] + CC(=O)CC(=O)c1c[c]ccc1       87.3
C-C   CSc1cccc(C(=O)C[C]=O)c1 + [CH3]     87.2
C-C   CSc1cccc([C]=O)c1 + [CH2]C(C)=O     78.6
C-C   [CH2]C(=O)c1cccc(SC)c1 + C[C]=O     77.9
C-S   [CH3] + CC(=O)CC(=O)c1cccc([S])c1   69.3